Computed conformers (isolated molecules, atoms numbered as in the SMILES, hydrogens last, machine-learned potential, ±0.1 kcal/mol):

**CCO[C@@H]1C[C@](C)(S(=O)(=O)CB(O)O)NC[C@H]1F**

conformer: shape, ΔE (kcal/mol)
1: C1-C2-O3-C4 175°; C2-O3-C4-C5 -152°; C5-C6-S8-O9 -70°; C6-S8-C11-B12 -83°; S8-C11-B12-O13 153°; O3 on C4 equatorial; C7 on C6 axial; S8 on C6 equatorial; F18 on C17 equatorial; hydrogen bond O14-H···O10 1.90 Å, 0.00
2: C1-C2-O3-C4 80°; C2-O3-C4-C5 -142°; C5-C6-S8-O9 -70°; C6-S8-C11-B12 162°; S8-C11-B12-O13 151°; O3 on C4 equatorial; C7 on C6 axial; S8 on C6 equatorial; F18 on C17 equatorial; hydrogen bond O14-H···O9 1.93 Å, 0.67
3: C1-C2-O3-C4 -83°; C2-O3-C4-C5 -97°; C5-C6-S8-O9 60°; C6-S8-C11-B12 -161°; S8-C11-B12-O13 32°; O3 on C4 equatorial; C7 on C6 axial; S8 on C6 equatorial; F18 on C17 equatorial; hydrogen bond O13-H···O10 1.92 Å, 3.75
4: C1-C2-O3-C4 180°; C2-O3-C4-C5 -83°; C5-C6-S8-O9 63°; C6-S8-C11-B12 48°; S8-C11-B12-O13 -115°; O3 on C4 equatorial; C7 on C6 axial; S8 on C6 equatorial; F18 on C17 equatorial, 6.31
5: C1-C2-O3-C4 -178°; C2-O3-C4-C5 -81°; C5-C6-S8-O9 -69°; C6-S8-C11-B12 157°; S8-C11-B12-O13 -110°; O3 on C4 equatorial; C7 on C6 axial; S8 on C6 equatorial; F18 on C17 equatorial, 7.78

**CCO[C@@H]1C[C@@H](C)[C@H](C#N)C1**

1: C1-C2-O3-C4 180°; C2-O3-C4-C5 -171°, 0.00
2: C1-C2-O3-C4 -177°; C2-O3-C4-C5 -168°, 0.00
3: C1-C2-O3-C4 -179°; C2-O3-C4-C5 -81°, 0.05
4: C1-C2-O3-C4 -177°; C2-O3-C4-C5 -169°, 0.38

**CCO[C@@H]1C[C@H](C)[C@@H](C#N)C1**

1: C1-C2-O3-C4 -179°; C2-O3-C4-C5 -165°, 0.00
2: C1-C2-O3-C4 -180°; C2-O3-C4-C5 -77°, 0.04
3: C1-C2-O3-C4 178°; C2-O3-C4-C5 -81°, 0.15
4: C1-C2-O3-C4 84°; C2-O3-C4-C5 -164°, 1.16